Enthalpies of isomers, computed (gas phase, 298.15 K)

C3H9N3O2 (±0.016 eV)

isomer	ΔH relative to the lowest isomer listed (eV)
NCOC(=O)C(N)N	0.276
NC(N)C(=O)NCO	0.095
NCNC(=O)[C@@H](N)O	0.000

C6H9BrO2 (±0.008 eV)

isomer	ΔH relative to the lowest isomer listed (eV)
CC(=O)C/C=C(/O)CBr	0.173
CC(=O)C/C=C(\O)CBr	0.000

C10H18BN5O2S (±0.013 eV)

isomer	ΔH relative to the lowest isomer listed (eV)
OB(O)[C@@H]1C[C@@H](Sc2nc[nH]n2)C[C@@H]2NCN[C@@H]2C1	0.144
OB(O)[C@@H]1C[C@@H](Sc2nc[nH]n2)C[C@H]2NCN[C@@H]2C1	0.079
OB(O)[C@@H]1C[C@@H](Sc2nc[nH]n2)C[C@H]2NCN[C@H]2C1	0.060
OB(O)[C@@H]1C[C@@H](Sc2nc[nH]n2)C[C@@H]2NCN[C@H]2C1	0.000

C5H4F4O2 (±0.02 eV)

isomer	ΔH relative to the lowest isomer listed (eV)
O=C=C(CCF)OC(F)(F)F	2.019
O=C(/C=C/F)COC(F)(F)F	1.446
O=C(/C=C/OC(F)(F)F)CF	1.424
O=C(/C=C(\O)C(F)(F)F)CF	1.023
O=C1O[C@@H](C(F)(F)F)C[C@@H]1F	0.446
O=C(/C=C(\O)F)CC(F)(F)F	0.410
O=C(F)CCC(=O)C(F)(F)F	0.342
O=C1O[C@@H](F)C[C@@H]1C(F)(F)F	0.000

C13H22N6O2S2 (±0.014 eV)

isomer	ΔH relative to the lowest isomer listed (eV)
CN(c1nn[nH]n1)[C@@]12CCCC[C@@H]1[C@@H]1[C@H](NC[C@@H]1S(C)(=O)=O)S2	0.319
CN(c1nn[nH]n1)[C@@]12CCCC[C@@H]1[C@@H]1[C@H](NC[C@H]1S(C)(=O)=O)S2	0.299
CN(c1nn[nH]n1)[C@@]12CCCC[C@@H]1[C@H]1[C@H](NC[C@H]1S(C)(=O)=O)S2	0.245
CN(c1nn[nH]n1)[C@@]12CCCC[C@@H]1[C@@H]1[C@@H](NC[C@@H]1S(C)(=O)=O)S2	0.000

C7H5ClN2O2 (±0.02 eV)

isomer	ΔH relative to the lowest isomer listed (eV)
OC/C=C/c1nnoc1C#CCl	3.172
C=Cc1c(C(=O)O)cnnc1Cl	0.000